Calculated effects of one substituent (isolated molecules, 298.15 K, machine-learned potential, ±0.5 kcal/mol)

Bond dissociation enthalpy:

substituent,molecule,product,bond dissociation enthalpy (kcal/mol)
methylthio,CSc1ccccn1 (2-methylthiopyridine),CSc1cc[c]cn1 + [H],114.1
phenyl,c1ccc(-c2ccccn2)cc1 (2-phenylpyridine),[c]1ccc(-c2ccccc2)nc1 + [H],113.7
ethynyl,C#Cc1ccccn1 (2-ethynylpyridine),C#Cc1cc[c]cn1 + [H],113.6
H,c1ccncc1 (pyridine),[c]1cccnc1 + [H],113.1
benzyl,c1ccc(Cc2ccccn2)cc1 (2-benzylpyridine),[c]1ccc(Cc2ccccc2)nc1 + [H],113.5
dimethylamino,CN(C)c1ccccn1 (2-dimethylaminopyridine),CN(C)c1cc[c]cn1 + [H],114.6
isopropyl,CC(C)c1ccccn1 (2-isopropylpyridine),CC(C)c1cc[c]cn1 + [H],113.5
mercapto,Sc1ccccn1 (2-mercaptopyridine),Sc1cc[c]cn1 + [H],114.1

substituent,molecule,product,bond dissociation enthalpy (kcal/mol)
methylsulfonyl,CS(=O)(=O)c1cccc(S(=O)(=O)NC[N+](=O)[O-])c1,CS(=O)(=O)c1c[c]cc(S(=O)(=O)NC[N+](=O)[O-])c1 + [H],113.9
mercapto,O=[N+]([O-])CNS(=O)(=O)c1cccc(S)c1,O=[N+]([O-])CNS(=O)(=O)c1c[c]cc(S)c1 + [H],113.5
carbamoyl,NC(=O)c1cccc(S(=O)(=O)NC[N+](=O)[O-])c1,NC(=O)c1c[c]cc(S(=O)(=O)NC[N+](=O)[O-])c1 + [H],113.5
methylthio,CSc1cccc(S(=O)(=O)NC[N+](=O)[O-])c1,CSc1c[c]cc(S(=O)(=O)NC[N+](=O)[O-])c1 + [H],113.3
trifluoromethyl,O=[N+]([O-])CNS(=O)(=O)c1cccc(C(F)(F)F)c1,O=[N+]([O-])CNS(=O)(=O)c1c[c]cc(C(F)(F)F)c1 + [H],114.1
chloro,O=[N+]([O-])CNS(=O)(=O)c1cccc(Cl)c1,O=[N+]([O-])CNS(=O)(=O)c1c[c]cc(Cl)c1 + [H],113.7
methoxycarbonyl,COC(=O)c1cccc(S(=O)(=O)NC[N+](=O)[O-])c1,COC(=O)c1c[c]cc(S(=O)(=O)NC[N+](=O)[O-])c1 + [H],113.7
tert-butyl,CC(C)(C)c1cccc(S(=O)(=O)NC[N+](=O)[O-])c1,CC(C)(C)c1c[c]cc(S(=O)(=O)NC[N+](=O)[O-])c1 + [H],113.0

Deprotonation enthalpy:

substituent,molecule,product,deprotonation enthalpy (kcal/mol)
bromo,COC(=O)c1ccc(Br)[nH]1,COC(=O)c1ccc(Br)[n-]1,337.9
methylsulfonyl,COC(=O)c1ccc(S(C)(=O)=O)[nH]1,COC(=O)c1ccc(S(C)(=O)=O)[n-]1,330.9
hydroxy,COC(=O)c1ccc(O)[nH]1,COC(=O)c1ccc(O)[n-]1,342.4
aminomethyl,COC(=O)c1ccc(CN)[nH]1,COC(=O)c1ccc(CN)[n-]1,346.9
cyano,COC(=O)c1ccc(C#N)[nH]1,COC(=O)c1ccc(C#N)[n-]1,331.3
H,COC(=O)c1ccc[nH]1,COC(=O)c1ccc[n-]1,349.5
chloro,COC(=O)c1ccc(Cl)[nH]1,COC(=O)c1ccc(Cl)[n-]1,338.6
ethynyl,C#Cc1ccc(C(=O)OC)[nH]1,C#Cc1ccc(C(=O)OC)[n-]1,342.3